## Computed deprotonation enthalpies (isolated molecules, 298.15 K, ±0.6 kcal/mol)

### N#Cc1cc(C=O)cc(C(=O)O)c1

ion formed: atom; deprotonation enthalpy (kcal/mol)
- N#Cc1cc(C=O)cc(C(=O)[O-])c1: O; 324.0

### N#Cc1cc(F)cc(C(=O)O)c1

- N#Cc1cc(F)cc(C(=O)[O-])c1: O; 326.6

### N#Cc1cc(S)cc(Cc2ccccc2)c1

- N#Cc1cc([S-])cc(Cc2ccccc2)c1: S; 327.4

### NC(=O)c1cc(CO)cc(C(F)(F)F)c1

- [NH-]C(=O)c1cc(CO)cc(C(F)(F)F)c1: N; 345.0
- NC(=O)c1cc(C[O-])cc(C(F)(F)F)c1: O; 355.0

### NC(=O)c1cc(Cl)cc([N+](=O)[O-])c1

- [NH-]C(=O)c1cc(Cl)cc([N+](=O)[O-])c1: N; 339.9